Conformers (computed, gas phase, atoms numbered as in the SMILES, hydrogens last, ±0.4 kJ/mol):

CSc1ccccc1N(C)C

conformer,shape,energy above the lowest (kJ/mol)
1,C1-S2-C3-C4 -4°; C7-C8-N9-C10 -28°,0.0
2,C1-S2-C3-C4 -119°; C7-C8-N9-C10 -110°,3.3
3,C1-S2-C3-C4 74°; C7-C8-N9-C10 110°,20.6

CSc1ccccc1S

conformer,shape,energy above the lowest (kJ/mol)
1,C1-S2-C3-C4 -105°; C7-C8-S9-H17 -165°,0.0
2,C1-S2-C3-C4 -100°; C7-C8-S9-H17 6°,3.2

Cc1ccccc1C(N)=O

conformer,shape,energy above the lowest (kJ/mol)
1,C6-C7-C8-N9 -37°; C7-C8-N9-H18 -173°,0.0
2,C6-C7-C8-N9 -142°; C7-C8-N9-H18 16°,6.0

Cc1ccccc1C=O

conformer,shape,energy above the lowest (kJ/mol)
1,C6-C7-C8-O9 -179°,0.0
2,C6-C7-C8-O9 1°,3.5

Cc1ccccc1Cc1ccccc1

conformer,shape,energy above the lowest (kJ/mol)
1,C6-C7-C8-C9 106°; C7-C8-C9-C10 147°,0.0
2,C6-C7-C8-C9 110°; C7-C8-C9-C10 -35°,0.0
3,C6-C7-C8-C9 66°; C7-C8-C9-C10 56°,6.2

Cc1ccccc1N(C)C

conformer,shape,energy above the lowest (kJ/mol)
1,C6-C7-N8-C9 -109°,0.0
2,C6-C7-N8-C9 -132°,16.7